Calculated positions (Å), molecules relaxed and distorted. Atoms in the order of the SMILES, hydrogens last

# N#C[C@H](F)Cc1ccco1

9.404 eV higher:
atom x y z
N1 1.074 -2.126 2.261
C2 0.208 -1.869 1.306
C3 -0.798 -2.029 0.214
F4 -1.109 -3.020 -0.274
C5 -0.270 -1.220 -0.949
C6 0.108 0.357 -0.687
C7 1.090 0.982 -0.427
C8 1.010 2.421 0.212
C9 -0.486 2.413 -0.024
O10 -0.907 1.107 -0.145
H11 -1.656 -1.253 0.768
H12 -0.838 -0.950 -1.703
H13 0.674 -1.455 -1.093
H14 2.292 0.551 -0.306
H15 1.375 3.216 0.365
H16 -1.340 2.982 0.407

Relaxed:
atom x y z
N1 0.984 -2.133 2.180
C2 0.195 -2.027 1.342
C3 -0.784 -1.863 0.255
F4 -1.148 -3.113 -0.201
C5 -0.208 -1.052 -0.899
C6 0.072 0.347 -0.499
C7 1.210 1.047 -0.274
C8 0.804 2.358 0.135
C9 -0.549 2.348 0.131
O10 -1.020 1.129 -0.251
H11 -1.675 -1.379 0.655
H12 -0.940 -1.082 -1.707
H13 0.709 -1.526 -1.245
H14 2.213 0.671 -0.378
H15 1.434 3.189 0.396
H16 -1.295 3.086 0.360

# CS[C@@H]1C=C[C@H](Oc2ccccc2)C=C1

Relaxed:
atom x y z
C1 -2.081 1.165 -2.461
S2 -2.564 -0.311 -3.372
C3 -1.856 -1.606 -2.283
C4 -2.536 -1.583 -0.956
C5 -1.903 -1.308 0.183
C6 -0.433 -1.055 0.268
O7 -0.288 0.272 0.803
C8 0.887 0.606 1.410
C9 1.985 -0.239 1.551
C10 3.125 0.225 2.207
C11 3.184 1.513 2.714
C12 2.081 2.352 2.564
C13 0.941 1.906 1.918
C14 0.263 -1.175 -1.053
C15 -0.376 -1.444 -2.192
H16 -2.507 1.164 -1.461
H17 -2.477 2.007 -3.024
H18 -0.999 1.248 -2.399
H19 -2.105 -2.522 -2.823
H20 -3.604 -1.758 -0.959
H21 -2.448 -1.261 1.117
H22 0.000 -1.756 0.989
H23 1.977 -1.245 1.161
H24 3.973 -0.438 2.313
H25 4.073 1.862 3.219
H26 2.109 3.360 2.954
H27 0.076 2.543 1.796
H28 1.334 -1.020 -1.062
H29 0.172 -1.504 -3.123

8.467 eV higher:
atom x y z
C1 -2.004 0.996 -2.368
S2 -2.697 -0.403 -3.635
C3 -1.780 -1.749 -2.212
C4 -2.517 -1.495 -1.034
C5 -1.889 -1.047 0.212
C6 -0.499 -0.958 0.379
O7 -0.092 0.252 0.991
C8 0.982 0.668 1.471
C9 2.022 -0.046 1.497
C10 3.183 0.210 2.271
C11 3.110 1.592 2.720
C12 2.154 2.400 2.346
C13 0.910 1.853 1.918
C14 0.238 -1.286 -0.958
C15 -0.352 -1.393 -2.125
H16 -2.696 1.094 -1.572
H17 -2.552 1.964 -2.996
H18 -1.066 1.202 -2.464
H19 -2.170 -2.692 -2.674
H20 -3.576 -1.753 -0.971
H21 -2.278 -1.235 1.176
H22 0.115 -1.718 0.928
H23 1.993 -1.193 1.186
H24 3.892 -0.474 2.253
H25 4.170 1.926 3.200
H26 2.011 3.389 3.052
H27 -0.063 2.481 1.784
H28 1.237 -1.224 -1.119
H29 -0.162 -1.370 -3.173